Bond lengths and angles, computed (isolated molecules, atoms numbered as in the SMILES, hydrogens last):

O=C(NC(F)F)[C@H]1CO[C@@H]2CCCC[C@H]21:

bond: length (Å)
- O1=C2: 1.213
- C2-N3: 1.377
- N3-C4: 1.405
- C4-F5: 1.353
- C4-F6: 1.360
- C2-C7: 1.510
- C7-C8: 1.549
- C8-O9: 1.427
- O9-C10: 1.416
- C10-C11: 1.506
- C11-C12: 1.533
- C12-C13: 1.531
- C13-C14: 1.533
- C14-C15: 1.519
- C15-C7: 1.546
- C15-C10: 1.518

angle: value (degrees)
- O1-C2-N3: 122.0
- O1-C2-C7: 123.9
- N3-C2-C7: 114.1
- C2-N3-C4: 121.7
- N3-C4-F5: 109.7
- N3-C4-F6: 110.9
- F5-C4-F6: 105.7
- C2-C7-C8: 112.3
- C2-C7-C15: 110.2
- C8-C7-C15: 102.0
- C7-C8-O9: 107.4
- C8-O9-C10: 105.3
- O9-C10-C11: 114.1
- O9-C10-C15: 103.4

O[C@H](c1ccccc1)c1nnno1:

bond: length (Å)
- O1-C2: 1.405
- C2-C3: 1.512
- C3:C4: 1.392
- C4:C5: 1.389
- C5:C6: 1.392
- C6:C7: 1.390
- C7:C8: 1.391
- C2-C9: 1.500
- C9:N10: 1.296
- N10:N11: 1.379
- N11:N12: 1.244
- N12:O13: 1.436
- C8:C3: 1.391
- O13:C9: 1.318

angle: value (degrees)
- O1-C2-C3: 110.7
- O1-C2-C9: 109.6
- C3-C2-C9: 110.8
- C2-C3-C4: 120.0
- C2-C3-C8: 120.0
- C4-C3-C8: 120.0
- C3-C4-C5: 119.8
- C4-C5-C6: 120.2
- C5-C6-C7: 119.9
- C6-C7-C8: 119.9
- C7-C8-C3: 120.1
- C2-C9-N10: 125.3
- C2-C9-O13: 121.2
- N10-C9-O13: 113.5

COCCN(C)/C=C\c1ccc(N)cc1:

bond: length (Å)
- C1-O2: 1.408
- O2-C3: 1.412
- C3-C4: 1.513
- C4-N5: 1.458
- N5-C6: 1.456
- N5-C7: 1.387
- C7=C8: 1.350
- C8-C9: 1.467
- C9:C10: 1.399
- C10:C11: 1.387
- C11:C12: 1.396
- C12-N13: 1.400
- C12:C14: 1.395
- C14:C15: 1.388
- C15:C9: 1.399

angle: value (degrees)
- C1-O2-C3: 111.3
- O2-C3-C4: 109.2
- C3-C4-N5: 114.7
- C4-N5-C6: 114.3
- C4-N5-C7: 119.3
- C6-N5-C7: 114.3
- N5-C7-C8: 129.8
- C7-C8-C9: 129.0
- C8-C9-C10: 120.5
- C8-C9-C15: 122.2
- C10-C9-C15: 117.2
- C9-C10-C11: 121.7
- C10-C11-C12: 120.5
- C11-C12-N13: 120.7

C#Cc1nc2c(C(N)(C#C)C#C)nccc2s1:

bond: length (Å)
- C1#C2: 1.206
- C2-C3: 1.420
- C3:N4: 1.299
- N4:C5: 1.379
- C5:C6: 1.409
- C6-C7: 1.533
- C7-N8: 1.470
- C7-C9: 1.482
- C9#C10: 1.205
- C7-C11: 1.469
- C11#C12: 1.203
- C6:N13: 1.317
- N13:C14: 1.348
- C14:C15: 1.380
- C15:C16: 1.395
- C16:S17: 1.721
- S17:C3: 1.750
- C16:C5: 1.401

angle: value (degrees)
- C1-C2-C3: 177.6
- C2-C3-N4: 124.4
- C2-C3-S17: 119.4
- N4-C3-S17: 116.2
- C3-N4-C5: 110.0
- N4-C5-C6: 126.1
- N4-C5-C16: 115.5
- C6-C5-C16: 118.4
- C5-C6-C7: 120.1
- C5-C6-N13: 121.4
- C7-C6-N13: 118.5
- C6-C7-N8: 108.4
- C6-C7-C9: 107.8
- C6-C7-C11: 110.9

C=C(C)C(CCOC)(OC)OC:

bond: length (Å)
- C1=C2: 1.333
- C2-C3: 1.501
- C2-C4: 1.520
- C4-C5: 1.525
- C5-C6: 1.511
- C6-O7: 1.412
- O7-C8: 1.407
- C4-O9: 1.416
- O9-C10: 1.418
- C4-O11: 1.409
- O11-C12: 1.417

angle: value (degrees)
- C1-C2-C3: 122.3
- C1-C2-C4: 122.3
- C3-C2-C4: 115.5
- C2-C4-C5: 111.8
- C2-C4-O9: 110.5
- C2-C4-O11: 107.2
- C5-C4-O9: 104.4
- C5-C4-O11: 112.2
- O9-C4-O11: 110.8
- C4-C5-C6: 112.8
- C5-C6-O7: 107.8
- C6-O7-C8: 111.4
- C4-O9-C10: 114.3
- C4-O11-C12: 115.1

ClC[P@H]C1CCC1:

bond: length (Å)
- Cl1-C2: 1.792
- C2-P3: 1.841
- P3-C4: 1.830
- C4-C5: 1.550
- C5-C6: 1.545
- C6-C7: 1.544
- C7-C4: 1.550

angle: value (degrees)
- Cl1-C2-P3: 116.1
- C2-P3-C4: 100.9
- P3-C4-C5: 116.9
- P3-C4-C7: 117.3
- C5-C4-C7: 88.1
- C4-C5-C6: 88.3
- C5-C6-C7: 88.5
- C6-C7-C4: 88.3